Conformers, computed (isolated molecules, atoms numbered as in the SMILES, hydrogens last, machine-learned potential, ±0.4 kJ/mol)

C=CCS(=O)(=O)c1ccc(CCc2nnon2)cc1C(F)F:

conformer,shape,energy above the lowest (kJ/mol)
1,C1-C2-C3-S4 110°; C2-C3-S4-O5 -173°; C3-S4-C7-C8 99°; C9-C10-C11-C12 -74°; C10-C11-C12-C13 -56°,0.00
2,C1-C2-C3-S4 114°; C2-C3-S4-O5 50°; C3-S4-C7-C8 98°; C9-C10-C11-C12 -100°; C10-C11-C12-C13 177°,5.22
3,C1-C2-C3-S4 -115°; C2-C3-S4-O5 178°; C3-S4-C7-C8 -98°; C9-C10-C11-C12 -99°; C10-C11-C12-C13 58°,5.77
4,C1-C2-C3-S4 -114°; C2-C3-S4-O5 179°; C3-S4-C7-C8 -98°; C9-C10-C11-C12 -83°; C10-C11-C12-C13 -58°,6.29
5,C1-C2-C3-S4 -111°; C2-C3-S4-O5 -59°; C3-S4-C7-C8 -97°; C9-C10-C11-C12 80°; C10-C11-C12-C13 59°,8.84

C=CCS(=O)(=O)c1cccc(NC[C@H]2CCCS2)c1S(N)(=O)=O:

conformer,shape,energy above the lowest (kJ/mol)
1,C1-C2-C3-S4 -114°; C2-C3-S4-O5 172°; C3-S4-C7-C8 -105°; C10-C11-N12-C13 -39°; C11-N12-C13-C14 -58°; hydrogen bond N12-H···O23 1.78 Å; hydrogen bond N21-H···O5 1.94 Å,0.00
2,C1-C2-C3-S4 -112°; C2-C3-S4-O5 -65°; C3-S4-C7-C8 -106°; C10-C11-N12-C13 -35°; C11-N12-C13-C14 -56°; hydrogen bond N12-H···O22 1.79 Å; hydrogen bond N21-H···O6 1.96 Å,1.00
3,C1-C2-C3-S4 108°; C2-C3-S4-O5 -64°; C3-S4-C7-C8 -100°; C10-C11-N12-C13 10°; C11-N12-C13-C14 177°; hydrogen bond N12-H···O23 1.78 Å; hydrogen bond N21-H···O5 1.90 Å,7.87
4,C1-C2-C3-S4 -111°; C2-C3-S4-O5 -65°; C3-S4-C7-C8 99°; C10-C11-N12-C13 -13°; C11-N12-C13-C14 -69°; hydrogen bond N12-H···O22 1.80 Å; hydrogen bond N21-H···O6 1.96 Å,15.21
5,C1-C2-C3-S4 -105°; C2-C3-S4-O5 -50°; C3-S4-C7-C8 -99°; C10-C11-N12-C13 8°; C11-N12-C13-C14 178°; hydrogen bond N12-H···O23 1.81 Å; hydrogen bond N21-H···O5 1.98 Å,16.88

C=CCS[C@H](Br)Sc1ccon1:

conformer,shape,energy above the lowest (kJ/mol)
1,C1-C2-C3-S4 110°; C2-C3-S4-C5 -62°; C3-S4-C5-Br6 -63°; S4-C5-S7-C8 -159°; C5-S7-C8-C9 -168°,0.00
2,C1-C2-C3-S4 -108°; C2-C3-S4-C5 66°; C3-S4-C5-Br6 -163°; S4-C5-S7-C8 -164°; C5-S7-C8-C9 -125°,1.44
3,C1-C2-C3-S4 -113°; C2-C3-S4-C5 -159°; C3-S4-C5-Br6 66°; S4-C5-S7-C8 -168°; C5-S7-C8-C9 -155°,7.10
4,C1-C2-C3-S4 7°; C2-C3-S4-C5 71°; C3-S4-C5-Br6 -162°; S4-C5-S7-C8 -161°; C5-S7-C8-C9 -173°,7.33
5,C1-C2-C3-S4 -111°; C2-C3-S4-C5 -163°; C3-S4-C5-Br6 64°; S4-C5-S7-C8 -71°; C5-S7-C8-C9 164°,7.38